**Tautomers (calculated, isolated molecules, 298.15 K, ±0.3 to 0.6 kcal/mol)**

tautomer A,tautomer B,ΔH (A to B) (kcal/mol),ΔG (A to B) (kcal/mol),B at equilibrium (%)
O=[N+]([O-])C1CC1,[O-][N+](O)=C1CC1,30.1,28.9,<1
CCC(Br)OC(C)=O,C=C(O)OC(Br)CC,25.6,26.1,<1
CC(=O)Nc1cccc(OCN)c1,C=C(O)Nc1cccc(OCN)c1,25.0,25.4,<1
CC(=O)Nc1cccc(OCN)c1,CC(O)=Nc1cccc(OCN)c1,11.0,11.3,<1
Sc1cccnc1-c1ccc(Cl)cc1,S=C1CC=CN=C1c1ccc(Cl)cc1,27.6,27.6,<1